Bond lengths and angles (calculated, gas phase, atoms numbered as in the SMILES, hydrogens last)

**CP(C)[C@H](Br)Cc1ccc(C#N)cc1**

bond,length (Å)
C1-P2,1.831
P2-C3,1.832
P2-C4,1.852
C4-Br5,1.973
C4-C6,1.533
C6-C7,1.504
C7:C8,1.396
C8:C9,1.387
C9:C10,1.396
C10-C11,1.435
C11#N12,1.158
C10:C13,1.396
C13:C14,1.387
C14:C7,1.396

angle,value (degrees)
C1-P2-C3,99.3
C1-P2-C4,104.3
C3-P2-C4,99.3
P2-C4-Br5,115.3
P2-C4-C6,114.3
Br5-C4-C6,110.2
C4-C6-C7,114.8
C6-C7-C8,121.2
C6-C7-C14,119.9
C8-C7-C14,118.9
C7-C8-C9,120.7
C8-C9-C10,119.8
C9-C10-C11,119.9
C9-C10-C13,120.1

**O=C(/C=C/c1ccc(F)cc1)CC(F)(F)F**

bond,length (Å)
O1=C2,1.214
C2-C3,1.477
C3=C4,1.343
C4-C5,1.459
C5:C6,1.398
C6:C7,1.389
C7:C8,1.381
C8-F9,1.340
C8:C10,1.386
C10:C11,1.385
C2-C12,1.523
C12-C13,1.507
C13-F14,1.334
C13-F15,1.336
C13-F16,1.342
C11:C5,1.401

angle,value (degrees)
O1-C2-C3,123.1
O1-C2-C12,119.5
C3-C2-C12,117.4
C2-C3-C4,120.1
C3-C4-C5,126.8
C4-C5-C6,118.6
C4-C5-C11,122.8
C6-C5-C11,118.5
C5-C6-C7,121.3
C6-C7-C8,118.2
C7-C8-F9,118.9
C7-C8-C10,122.4
F9-C8-C10,118.7
C8-C10-C11,118.6

**O=C(/C=C\c1ccc(F)cc1)CC(F)(F)F**

bond,length (Å)
O1=C2,1.216
C2-C3,1.470
C3=C4,1.354
C4-C5,1.460
C5:C6,1.405
C6:C7,1.385
C7:C8,1.383
C8-F9,1.339
C8:C10,1.383
C10:C11,1.387
C2-C12,1.527
C12-C13,1.508
C13-F14,1.340
C13-F15,1.337
C13-F16,1.334
C11:C5,1.403

angle,value (degrees)
O1-C2-C3,126.1
O1-C2-C12,118.5
C3-C2-C12,115.4
C2-C3-C4,131.6
C3-C4-C5,136.0
C4-C5-C6,115.5
C4-C5-C11,126.3
C6-C5-C11,118.1
C5-C6-C7,121.8
C6-C7-C8,118.0
C7-C8-F9,118.8
C7-C8-C10,122.2
F9-C8-C10,119.0
C8-C10-C11,119.2